Computed positions (Å) and forces (kcal/mol/Å, ±0.2), distorted molecules. Atoms in the order of the SMILES, hydrogens last

## c1ccc(O[C@@H]2CC[C@@H]2c2ccco2)cc1

Energy above the relaxed shape: 162.4 kcal/mol

C1: at (-0.218, 3.404, -1.635); force (3.9, 165.9, -201.6)
C2: at (0.410, 3.567, -0.543); force (143.5, 63.0, 207.8)
C3: at (0.300, 2.635, 0.475); force (-23.5, -14.9, 8.4)
C4: at (-0.693, 1.475, 0.188); force (184.5, 150.7, 155.2)
O5: at (-0.583, 0.686, 1.149); force (-64.8, -146.4, 78.9)
C6: at (-1.435, -0.617, 0.911); force (152.4, 45.7, 38.8)
C7: at (-1.357, -1.499, 2.084); force (-17.2, -47.5, 30.7)
C8: at (-1.202, -2.677, 1.106); force (-74.8, 0.9, -52.0)
C9: at (-0.772, -1.604, -0.028); force (35.3, -44.4, 71.8)
C10: at (0.731, -1.574, -0.131); force (-15.8, 69.6, -77.0)
C11: at (1.519, -1.086, -1.229); force (26.1, -90.5, 226.8)
C12: at (2.886, -1.263, -0.587); force (-20.0, 120.0, -390.7)
C13: at (2.799, -1.628, 0.518); force (3.6, -121.4, 376.0)
O14: at (1.431, -1.758, 0.984); force (54.5, -16.7, -12.4)
C15: at (-1.053, 1.385, -0.979); force (-166.2, -99.7, -237.4)
C16: at (-0.960, 2.415, -1.915); force (-91.5, -106.9, -61.3)
H17: at (-0.064, 4.248, -2.491); force (-11.7, -44.4, 47.5)
H18: at (1.138, 4.514, -0.303); force (-42.9, -55.6, -21.4)
H19: at (0.908, 2.660, 1.479); force (-35.0, -2.0, -50.0)
H20: at (-2.355, -0.336, 0.718); force (-102.9, 33.0, -32.1)
H21: at (-2.237, -1.511, 2.748); force (9.4, 1.1, -5.8)
H22: at (-0.458, -1.546, 2.680); force (6.4, 21.8, 0.4)
H23: at (-0.634, -3.523, 1.323); force (39.6, -19.4, 12.2)
H24: at (-2.178, -3.192, 0.766); force (22.7, 28.2, 13.4)
H25: at (-1.202, -1.786, -0.940); force (-21.3, -2.4, -51.5)
H26: at (1.202, -0.811, -2.096); force (-35.3, 36.6, -119.8)
H27: at (3.654, -1.140, -1.327); force (21.4, 0.3, 17.9)
H28: at (3.638, -1.954, 1.252); force (-48.4, 16.7, -26.8)
H29: at (-1.764, 0.448, -1.388); force (45.7, 53.7, 30.8)
H30: at (-1.557, 2.307, -2.861); force (22.5, 5.2, 23.2)

## CCC(=S)S(C)(=O)=O

Energy above the relaxed shape: 3.5 kcal/mol

C1: at (-2.238, -0.650, -0.419); force (2.8, -12.4, -18.7)
C2: at (-0.859, -0.766, -1.141); force (-30.9, 29.8, 5.3)
C3: at (0.006, 0.350, -0.685); force (19.1, 2.0, 15.2)
S4: at (0.007, 1.888, -1.148); force (-2.4, 0.9, -3.0)
S5: at (1.145, -0.239, 0.615); force (-30.7, 57.5, 28.6)
C6: at (2.072, 1.191, 1.193); force (5.2, -14.5, -23.6)
O7: at (0.301, -0.651, 1.702); force (0.5, -5.4, -2.2)
O8: at (2.038, -1.132, 0.011); force (32.3, -37.0, -22.7)
H9: at (-2.734, 0.287, -0.647); force (4.7, 5.4, 1.1)
H10: at (-2.116, -0.772, 0.642); force (0.6, 1.1, 9.3)
H11: at (-2.902, -1.434, -0.792); force (4.0, -0.9, 2.4)
H12: at (-1.008, -0.624, -2.202); force (0.4, -6.8, -6.4)
H13: at (-0.390, -1.687, -0.903); force (7.2, -22.4, -0.6)
H14: at (2.714, 0.782, 1.968); force (1.3, 0.3, -0.9)
H15: at (1.415, 1.933, 1.574); force (-14.4, 9.7, 10.1)
H16: at (2.634, 1.626, 0.360); force (0.5, -7.2, 6.2)

## CC(=O)CCC(=O)SCCc1ccccc1

Energy above the relaxed shape: 12.5 kcal/mol

C1: at (3.559, -0.389, 2.472); force (15.2, -36.0, -2.9)
C2: at (2.185, 0.081, 2.253); force (-30.1, -2.4, 3.0)
O3: at (1.279, -0.629, 1.835); force (16.9, 10.9, 5.2)
C4: at (1.945, 1.526, 2.611); force (-48.9, -9.1, 39.4)
C5: at (0.604, 2.012, 2.112); force (-24.8, 28.3, 15.9)
C6: at (0.546, 1.922, 0.622); force (-2.7, 0.8, -44.6)
O7: at (1.523, 1.923, -0.120); force (-20.3, 0.5, 27.1)
S8: at (-1.128, 1.833, -0.062); force (11.8, 2.1, 15.1)
C9: at (-0.739, 1.654, -1.817); force (34.0, 24.0, 25.6)
C10: at (-0.234, 0.300, -2.151); force (37.7, -28.1, -11.3)
C11: at (-1.209, -0.793, -1.867); force (-15.9, 6.1, -27.8)
C12: at (-2.251, -1.054, -2.775); force (-7.7, -36.4, 52.4)
C13: at (-3.197, -2.065, -2.470); force (24.7, 42.5, -23.7)
C14: at (-3.093, -2.792, -1.323); force (-6.1, -40.9, 26.7)
C15: at (-2.016, -2.613, -0.466); force (6.1, 35.1, -3.5)
C16: at (-1.123, -1.546, -0.730); force (5.9, -43.4, 28.9)
H17: at (4.188, -0.003, 1.677); force (3.6, 1.8, -2.6)
H18: at (3.596, -1.494, 2.459); force (-0.8, 13.3, -3.5)
H19: at (3.965, -0.060, 3.414); force (1.6, 7.8, 6.9)
H20: at (2.702, 2.129, 2.251); force (39.3, 26.1, -18.3)
H21: at (1.914, 1.678, 3.719); force (8.7, -11.6, -15.9)
H22: at (-0.243, 1.461, 2.569); force (12.7, 0.9, -9.8)
H23: at (0.385, 3.099, 2.417); force (13.9, -31.8, -12.4)
H24: at (-1.637, 1.877, -2.312); force (-28.7, 8.3, -17.4)
H25: at (0.020, 2.423, -2.036); force (-8.3, -6.3, -1.2)
H26: at (0.012, 0.271, -3.234); force (-1.9, 2.4, 11.3)
H27: at (0.730, 0.094, -1.609); force (-21.3, 7.0, -11.0)
H28: at (-2.364, -0.480, -3.634); force (-2.2, 19.6, -33.4)
H29: at (-3.984, -2.208, -3.165); force (-15.8, -6.6, -9.1)
H30: at (-3.815, -3.590, -1.090); force (7.2, 11.9, -5.6)
H31: at (-1.909, -3.175, 0.450); force (-0.2, -2.9, -1.9)
H32: at (-0.281, -1.432, -0.051); force (-3.6, 6.2, -1.6)